**Electron affinities of radicals (computed, gas phase, 298.15 K, from a machine-learned potential, ±0.6 kcal/mol)**

radical: anion | electron affinity (kcal/mol)
NS(=O)(=O)[C]1CCCC2CC12: NS(=O)(=O)[C-]1CCCC2CC12 | 37.0
NS(=O)(=O)[C]1CCCC2OCSCC12: NS(=O)(=O)[C-]1CCCC2OCSCC12 | 49.5
[NH]S(=O)(=O)C1CCCC2CC21: [NH-]S(=O)(=O)C1CCCC2CC21 | 73.9
[NH]S(=O)(=O)C1CCCC2OCSCC21: [NH-]S(=O)(=O)C1CCCC2OCSCC21 | 81.6